Distorted molecules, computed positions (Å) and forces (eV/Å, ±0.009). Atoms in the order of the SMILES, hydrogens last

CP(C)c1ccc(-c2ccco2)[nH]1:

Energy above the relaxed shape: 0.344 eV

atom,x (Å),y (Å),z (Å),Fx (eV/Å),Fy (eV/Å),Fz (eV/Å)
C1,-3.308,0.541,-1.756,1.054,-0.112,0.323
P2,-1.881,-0.659,-1.906,-0.573,0.062,-0.180
C3,-2.778,-2.192,-1.379,-0.527,1.211,-0.481
C4,-0.934,-0.272,-0.428,-1.335,-0.233,0.986
C5,-1.288,-0.159,0.913,-1.092,-0.420,0.293
C6,-0.143,0.159,1.659,0.159,0.409,0.454
C7,0.884,0.285,0.740,0.803,-0.011,0.665
C8,2.269,0.631,0.915,1.603,-0.116,0.784
C9,3.092,0.844,2.020,-1.263,-0.451,-1.028
C10,4.406,1.045,1.533,-2.045,-0.001,-2.558
C11,4.293,1.003,0.148,1.417,-0.118,1.796
O12,3.062,0.687,-0.211,-1.823,0.060,-0.402
N13,0.388,-0.029,-0.465,0.642,0.257,-2.051
H14,-3.752,0.458,-0.757,-0.039,0.136,-0.302
H15,-2.894,1.544,-1.917,-0.311,-0.182,0.096
H16,-4.019,0.307,-2.536,-0.243,0.006,-0.086
H17,-3.316,-2.044,-0.450,-0.043,0.014,0.185
H18,-2.044,-2.943,-1.264,0.584,-1.049,0.087
H19,-3.498,-2.442,-2.168,0.264,-0.109,0.180
H20,-2.287,-0.340,1.316,0.448,0.133,-0.189
H21,-0.051,0.330,2.734,-0.129,-0.105,-0.548
H22,2.728,0.795,3.024,0.117,0.097,0.317
H23,5.228,1.321,2.069,1.985,0.471,1.216
H24,5.010,1.129,-0.642,-0.003,-0.029,-0.005
H25,0.855,0.006,-1.362,0.350,0.082,0.448

Bond to hydrogen, length, relaxed length, force on H away from its neighbour:
C1–H14 1.096 1.089 -0.270
C1–H15 1.097 1.088 -0.298
C1–H16 1.081 1.090 0.221
C3–H17 1.084 1.090 0.182
C3–H18 1.056 1.088 1.161
C3–H19 1.097 1.090 -0.278
C5–H20 1.092 1.077 -0.501
C6–H21 1.092 1.075 -0.567
C9–H22 1.069 1.076 0.253
C10–H23 1.019 1.075 2.368
C11–H24 1.074 1.074 -0.002
N13–H25 1.012 1.006 -0.233

C#CC/C=C\[C@H]1C[C@H]1C:

Energy above the relaxed shape: 0.278 eV

atom,x (Å),y (Å),z (Å),Fx (eV/Å),Fy (eV/Å),Fz (eV/Å)
C1,-2.377,0.263,4.006,0.928,-0.230,-5.124
C2,-2.153,0.200,2.773,-1.211,0.335,6.118
C3,-1.906,0.034,1.393,0.149,0.451,-1.667
C4,-0.752,-0.867,1.136,0.757,0.126,-0.871
C5,0.276,-0.620,0.311,0.287,0.300,-0.069
C6,0.509,0.622,-0.471,0.163,-0.363,0.037
C7,1.935,0.992,-0.870,-0.606,1.218,0.509
C8,0.964,0.559,-1.910,0.746,-1.236,0.388
C9,1.184,-0.775,-2.588,0.834,0.020,0.120
H10,-2.582,0.364,5.022,-0.144,0.077,0.880
H11,-1.733,1.017,0.933,-0.099,-0.256,0.061
H12,-2.796,-0.380,0.918,-0.143,-0.011,-0.070
H13,-0.771,-1.817,1.610,-0.079,-0.605,0.505
H14,1.065,-1.372,0.233,-0.348,0.111,0.014
H15,-0.148,1.436,-0.253,-0.183,0.359,0.123
H16,2.225,2.043,-0.780,-0.219,-0.425,-0.150
H17,2.676,0.323,-0.516,0.589,-0.652,-0.011
H18,0.608,1.325,-2.547,-0.418,0.614,-0.465
H19,0.246,-1.206,-2.895,-0.325,-0.196,-0.276
H20,1.838,-0.620,-3.467,-0.377,-0.230,0.346
H21,1.684,-1.514,-1.924,-0.300,0.592,-0.399

Bond to hydrogen, length, relaxed length, force on H away from its neighbour:
C1–H10 1.041 1.061 0.894
C3–H11 1.099 1.088 -0.270
C3–H12 1.090 1.093 0.151
C4–H13 1.062 1.083 0.768
C5–H14 1.093 1.084 -0.329
C6–H15 1.069 1.079 0.411
C7–H16 1.094 1.079 -0.479
C7–H17 1.059 1.081 0.820
C8–H18 1.058 1.082 0.865
C9–H19 1.077 1.090 0.440
C9–H20 1.107 1.089 -0.530
C9–H21 1.112 1.089 -0.766